Electron affinities of radicals, computed (isolated molecules, 298.15 K, from a machine-learned potential, ±0.02 eV)

radical	anion	electron affinity (eV)
O=C1[CH]CCC1CO	O=C1[CH-]CCC1CO	2.157
O=C1CCC[C]1CO	O=C1CCC[C-]1CO	1.978
[O]CC1CCCC1=O	O=C1CCCC1C[O-]	2.260